**Conformers of C=CCC/N=C(/CC=O)OC (computed, isolated molecules, atoms numbered as in the SMILES, hydrogens last, from a machine-learned potential, ±0.1 kcal/mol)**

conformer,shape,ΔE (kcal/mol)
1,C1-C2-C3-C4 -122°; C2-C3-C4-N5 -64°; C3-C4-N5-C6 180°; N5-C6-C7-C8 -96°; C6-C7-C8-O9 -118°,0.00
2,C1-C2-C3-C4 -121°; C2-C3-C4-N5 -63°; C3-C4-N5-C6 174°; N5-C6-C7-C8 94°; C6-C7-C8-O9 120°,0.02
3,C1-C2-C3-C4 -119°; C2-C3-C4-N5 -179°; C3-C4-N5-C6 176°; N5-C6-C7-C8 -97°; C6-C7-C8-O9 -121°,0.21
4,C1-C2-C3-C4 -117°; C2-C3-C4-N5 -176°; C3-C4-N5-C6 -177°; N5-C6-C7-C8 -5°; C6-C7-C8-O9 126°,0.29